Enthalpies of isomers (computed, isolated molecules, 298.15 K)

C6H6N2O6 (±1 kJ/mol)

{"isomer": "CC(=O)O[C@H]1C(=O)NC(=O)[C@H]1[N+](=O)[O-]", "relative_enthalpy_kj_per_mol": 9}
{"isomer": "CC(=O)O[C@H]1C(=O)NC(=O)[C@@H]1[N+](=O)[O-]", "relative_enthalpy_kj_per_mol": 0}

C8H8N4O (±2 kJ/mol)

{"isomer": "O=C(Cc1ccc[nH]1)c1nc[nH]n1", "relative_enthalpy_kj_per_mol": 38}
{"isomer": "Cc1ncc(C(=O)c2cn[nH]c2)[nH]1", "relative_enthalpy_kj_per_mol": 0}

C13H19N5O3S (±1.3 kJ/mol)

{"isomer": "N#C[C@H]1C[C@@H](S(=O)(=O)c2nnno2)C[C@H]1NC1CCCCC1", "relative_enthalpy_kj_per_mol": 14}
{"isomer": "N#C[C@H]1C[C@@H](S(=O)(=O)c2nnno2)C[C@@H]1NC1CCCCC1", "relative_enthalpy_kj_per_mol": 8}
{"isomer": "N#C[C@H]1C[C@H](S(=O)(=O)c2nnno2)C[C@H]1NC1CCCCC1", "relative_enthalpy_kj_per_mol": 1}
{"isomer": "N#C[C@H]1C[C@H](S(=O)(=O)c2nnno2)C[C@@H]1NC1CCCCC1", "relative_enthalpy_kj_per_mol": 0}

C12H19N5S2 (±1.2 kJ/mol)

{"isomer": "NN[C@H]1[C@H]2CCNC[C@@H]2[C@@H]1SCc1ccc(S)nn1", "relative_enthalpy_kj_per_mol": 34}
{"isomer": "NN[C@H]1[C@@H]2CCNC[C@H]2[C@H]1SCc1ccc(S)nn1", "relative_enthalpy_kj_per_mol": 9}
{"isomer": "NN[C@H]1[C@@H]2CCNC[C@H]2[C@@H]1SCc1ccc(S)nn1", "relative_enthalpy_kj_per_mol": 7}
{"isomer": "NN[C@H]1[C@H]2CCNC[C@H]2[C@H]1SCc1ccc(S)nn1", "relative_enthalpy_kj_per_mol": 0}